Acidities of C1CCNOCC1, computed (gas phase, 298.15 K, ±0.019 eV):

ion formed: atom; deprotonation enthalpy (eV)
- C1CC[N-]OCC1: N; 16.766